**Computed conformers (isolated molecules, atoms numbered as in the SMILES, hydrogens last, ±0.4 kJ/mol)**

CCOc1cc(OCC)c2ncccc2c1

conformer	shape	ΔE (kJ/mol)
1	C1-C2-O3-C4 180°; C2-O3-C4-C5 -179°; C5-C6-O7-C8 0°; C6-O7-C8-C9 -180°	0.00
2	C1-C2-O3-C4 -178°; C2-O3-C4-C5 179°; C5-C6-O7-C8 -113°; C6-O7-C8-C9 -174°	6.75
3	C1-C2-O3-C4 -79°; C2-O3-C4-C5 178°; C5-C6-O7-C8 -112°; C6-O7-C8-C9 -172°	12.06
4	C1-C2-O3-C4 -180°; C2-O3-C4-C5 -180°; C5-C6-O7-C8 -179°; C6-O7-C8-C9 180°	12.48
5	C1-C2-O3-C4 180°; C2-O3-C4-C5 -2°; C5-C6-O7-C8 -114°; C6-O7-C8-C9 -166°	12.97

CCOc1cc(Oc2ccccc2NS(=O)(=O)c2ccco2)cs1

conformer	shape	ΔE (kJ/mol)
1	C1-C2-O3-C4 178°; C2-O3-C4-C5 -3°; C5-C6-O7-C8 -20°; C6-O7-C8-C9 95°; C12-C13-N14-S15 -45°	0.00
2	C1-C2-O3-C4 -179°; C2-O3-C4-C5 -1°; C5-C6-O7-C8 168°; C6-O7-C8-C9 113°; C12-C13-N14-S15 79°	5.77
3	C1-C2-O3-C4 -75°; C2-O3-C4-C5 -10°; C5-C6-O7-C8 143°; C6-O7-C8-C9 122°; C12-C13-N14-S15 78°	7.82
4	C1-C2-O3-C4 177°; C2-O3-C4-C5 5°; C5-C6-O7-C8 -9°; C6-O7-C8-C9 113°; C12-C13-N14-S15 -50°	13.64
5	C1-C2-O3-C4 -80°; C2-O3-C4-C5 174°; C5-C6-O7-C8 -9°; C6-O7-C8-C9 99°; C12-C13-N14-S15 -42°	15.05

CCOc1cc(P(C)C)c(S)c2onnc12

conformer	shape	ΔE (kJ/mol)
1	C1-C2-O3-C4 179°; C2-O3-C4-C5 -180°; C5-C6-P7-C8 -2°; C6-C10-S11-H29 169°	0.00
2	C1-C2-O3-C4 -180°; C2-O3-C4-C5 0°; C5-C6-P7-C8 -52°; C6-C10-S11-H29 180°	1.16
3	C1-C2-O3-C4 -75°; C2-O3-C4-C5 171°; C5-C6-P7-C8 -100°; C6-C10-S11-H29 -169°	2.19
4	C1-C2-O3-C4 179°; C2-O3-C4-C5 -180°; C5-C6-P7-C8 47°; C6-C10-S11-H29 -179°	2.32
5	C1-C2-O3-C4 -180°; C2-O3-C4-C5 180°; C5-C6-P7-C8 -52°; C6-C10-S11-H29 0°	3.94

CCOc1cc(S)ncc1SC[C@H]1CCCN(CCOC(C)=O)C1

conformer	shape	ΔE (kJ/mol)
1	C1-C2-O3-C4 -173°; C2-O3-C4-C5 0°; C5-C6-S7-H31 -1°; C9-C10-S11-C12 -44°; C10-S11-C12-C13 -48°; C12 on C13 axial; C18 on N17 equatorial	0.00
2	C1-C2-O3-C4 77°; C2-O3-C4-C5 6°; C5-C6-S7-H31 1°; C9-C10-S11-C12 116°; C10-S11-C12-C13 175°; C12 on C13 equatorial; C18 on N17 axial	26.09
3	C1-C2-O3-C4 74°; C2-O3-C4-C5 -108°; C5-C6-S7-H31 -180°; C9-C10-S11-C12 -122°; C10-S11-C12-C13 78°; C12 on C13 equatorial; C18 on N17 axial	33.04
4	C1-C2-O3-C4 -79°; C2-O3-C4-C5 -3°; C5-C6-S7-H31 179°; C9-C10-S11-C12 90°; C10-S11-C12-C13 67°	34.59
5	C1-C2-O3-C4 -77°; C2-O3-C4-C5 -7°; C5-C6-S7-H31 180°; C9-C10-S11-C12 -114°; C10-S11-C12-C13 -177°	41.76

CCOc1cc(S[C@H]2C[C@H](Br)C[C@H]3N[C@@H]32)nnn1

conformer	shape	ΔE (kJ/mol)
1	C1-C2-O3-C4 180°; C2-O3-C4-C5 -180°; C5-C6-S7-C8 -180°; C6-S7-C8-C9 -61°	0.00
2	C1-C2-O3-C4 81°; C2-O3-C4-C5 180°; C5-C6-S7-C8 179°; C6-S7-C8-C9 -61°	1.17
3	C1-C2-O3-C4 -81°; C2-O3-C4-C5 -180°; C5-C6-S7-C8 169°; C6-S7-C8-C9 179°	1.87
4	C1-C2-O3-C4 -179°; C2-O3-C4-C5 -180°; C5-C6-S7-C8 -173°; C6-S7-C8-C9 68°	2.63
5	C1-C2-O3-C4 178°; C2-O3-C4-C5 -180°; C5-C6-S7-C8 -178°; C6-S7-C8-C9 70°	3.23

CCOc1cc(S[C@H]2C[C@@H](Br)C[C@H]3N[C@H]32)nnn1

conformer	shape	ΔE (kJ/mol)
1	C1-C2-O3-C4 179°; C2-O3-C4-C5 -180°; C5-C6-S7-C8 -179°; C6-S7-C8-C9 161°	0.00
2	C1-C2-O3-C4 -80°; C2-O3-C4-C5 178°; C5-C6-S7-C8 -178°; C6-S7-C8-C9 158°	1.14
3	C1-C2-O3-C4 80°; C2-O3-C4-C5 -179°; C5-C6-S7-C8 -178°; C6-S7-C8-C9 159°	1.15
4	C1-C2-O3-C4 -80°; C2-O3-C4-C5 178°; C5-C6-S7-C8 -178°; C6-S7-C8-C9 81°	2.32
5	C1-C2-O3-C4 81°; C2-O3-C4-C5 -180°; C5-C6-S7-C8 -176°; C6-S7-C8-C9 81°	2.36